Isomers (computed, gas phase, 298.15 K, ±0.2 kcal/mol)

**C10H19NO**

| isomer | ΔH relative to the lowest isomer listed (kcal/mol) |
| --- | --- |
| CC(C)[C@@H]1CCCC[C@H]1C(N)=O | 0.0 |
| CC(C)[C@@H]1CCCC[C@@H]1C(N)=O | 1.8 |

**C16H20ClNO2**

| isomer | ΔH relative to the lowest isomer listed (kcal/mol) |
| --- | --- |
| COCc1ccc(Cl)c(C(=O)[C@@H]2CC[C@H]3NCC[C@H]32)c1 | 1.1 |
| COCc1ccc(Cl)c(C(=O)[C@@H]2CC[C@H]3NCC[C@@H]32)c1 | 11.7 |
| COCc1ccc(Cl)c(C(=O)[C@@H]2CC[C@@H]3NCC[C@H]32)c1 | 10.4 |
| COCc1ccc(Cl)c(C(=O)[C@@H]2CC[C@@H]3NCC[C@@H]32)c1 | 0.0 |

**C10H9F2NO2**

| isomer | ΔH relative to the lowest isomer listed (kcal/mol) |
| --- | --- |
| O=[N+]([O-])c1ccc(C/C=C/C(F)F)cc1 | 0.0 |
| O=[N+]([O-])c1ccc(C/C=C\C(F)F)cc1 | 2.1 |

**C10H15NOS**

| isomer | ΔH relative to the lowest isomer listed (kcal/mol) |
| --- | --- |
| CC(C)(C)/C(Cc1cccs1)=N/O | 0.0 |
| CC(C)(C)/C(Cc1cccs1)=N\O | 3.1 |

**C8H8S**

| isomer | ΔH relative to the lowest isomer listed (kcal/mol) |
| --- | --- |
| C#C[C@H]1C=C[C@@H](S)C=C1 | 0.0 |
| C#C[C@H]1C=C[C@H](S)C=C1 | 0.0 |

**C13H18ClN3O**

| isomer | ΔH relative to the lowest isomer listed (kcal/mol) |
| --- | --- |
| O=C[C@@]1(C[C@H]2CC[C@@H]2Cl)CCNc2[nH]cnc2C1 | 0.0 |
| O=C[C@@]1(C[C@@H]2CC[C@@H]2Cl)CCNc2[nH]cnc2C1 | 1.3 |
| O=C[C@@]1(C[C@H]2CC[C@H]2Cl)CCNc2[nH]cnc2C1 | 0.1 |
| O=C[C@@]1(C[C@@H]2CC[C@H]2Cl)CCNc2[nH]cnc2C1 | 0.0 |

**C9H11BO4**

| isomer | ΔH relative to the lowest isomer listed (kcal/mol) |
| --- | --- |
| COc1ccc([C@@H]2O[C@@H]2B(O)O)cc1 | 1.2 |
| COc1ccc([C@@H]2O[C@H]2B(O)O)cc1 | 0.0 |

**C7H8F3NO**

| isomer | ΔH relative to the lowest isomer listed (kcal/mol) |
| --- | --- |
| C=C(C)CC(=O)/N=C/C(F)(F)F | 0.0 |
| C=C(C)CC(=O)/N=C\C(F)(F)F | 2.2 |